# Conformers (computed, gas phase, atoms numbered as in the SMILES, hydrogens last, from a machine-learned potential, ±0.4 kJ/mol)

## N#C[C@H]1CS[C@H](NCC2CCC2)[C@@H](C=O)C1

conformer: shape | ΔE (kJ/mol)
1: S5-C6-N7-C8 62°; C6-N7-C8-C9 169°; N7-C8-C9-C10 -56°; C6-C13-C14-O15 -141°; C2 on C3 equatorial; N7 on C6 equatorial; C14 on C13 equatorial | 0.0
2: S5-C6-N7-C8 -62°; C6-N7-C8-C9 -178°; N7-C8-C9-C10 170°; C6-C13-C14-O15 -129°; C2 on C3 equatorial; N7 on C6 equatorial; C14 on C13 equatorial | 0.5
3: S5-C6-N7-C8 66°; C6-N7-C8-C9 167°; N7-C8-C9-C10 52°; C6-C13-C14-O15 95°; C2 on C3 equatorial; N7 on C6 equatorial; C14 on C13 equatorial | 2.0
4: S5-C6-N7-C8 87°; C6-N7-C8-C9 -68°; N7-C8-C9-C10 -63°; C6-C13-C14-O15 117°; C2 on C3 equatorial; N7 on C6 equatorial; C14 on C13 equatorial | 4.6
5: S5-C6-N7-C8 -61°; C6-N7-C8-C9 167°; N7-C8-C9-C10 -75°; C6-C13-C14-O15 114°; C2 on C3 equatorial; N7 on C6 equatorial; C14 on C13 equatorial | 4.8

## N#C[C@H]1CS[C@@H](NCC2CCC2)[C@H](C=O)C1

1: S5-C6-N7-C8 -68°; C6-N7-C8-C9 -67°; N7-C8-C9-C10 -58°; C6-C13-C14-O15 -80°; C2 on C3 axial; N7 on C6 equatorial; C14 on C13 equatorial | 0.0
2: S5-C6-N7-C8 62°; C6-N7-C8-C9 -166°; N7-C8-C9-C10 70°; C6-C13-C14-O15 -109°; C2 on C3 axial; N7 on C6 equatorial; C14 on C13 equatorial | 1.3
3: S5-C6-N7-C8 64°; C6-N7-C8-C9 -159°; N7-C8-C9-C10 174°; C6-C13-C14-O15 -110°; C2 on C3 axial; N7 on C6 equatorial; C14 on C13 equatorial | 3.4
4: S5-C6-N7-C8 57°; C6-N7-C8-C9 170°; N7-C8-C9-C10 -55°; C6-C13-C14-O15 -101°; C2 on C3 axial; N7 on C6 equatorial; C14 on C13 equatorial | 4.8
5: S5-C6-N7-C8 -71°; C6-N7-C8-C9 -172°; N7-C8-C9-C10 172°; C6-C13-C14-O15 5° | 11.6

## N#C[C@H]1CS[C@@H](NCC2CCC2)[C@@H](C=O)C1

1: S5-C6-N7-C8 -69°; C6-N7-C8-C9 -173°; N7-C8-C9-C10 171°; C6-C13-C14-O15 2°; C2 on C3 equatorial; N7 on C6 axial; C14 on C13 equatorial; hydrogen bond N7-H···O15 2.25 Å | 0.0
2: S5-C6-N7-C8 -69°; C6-N7-C8-C9 -179°; N7-C8-C9-C10 -69°; C6-C13-C14-O15 4°; C2 on C3 equatorial; N7 on C6 axial; C14 on C13 equatorial; hydrogen bond N7-H···O15 2.24 Å | 1.0
3: S5-C6-N7-C8 -76°; C6-N7-C8-C9 -176°; N7-C8-C9-C10 171°; C6-C13-C14-O15 118°; C2 on C3 equatorial; N7 on C6 axial; C14 on C13 equatorial | 3.8
4: S5-C6-N7-C8 -71°; C6-N7-C8-C9 179°; N7-C8-C9-C10 50°; C6-C13-C14-O15 5°; C2 on C3 equatorial; N7 on C6 axial; C14 on C13 equatorial; hydrogen bond N7-H···O15 2.22 Å | 5.1
5: S5-C6-N7-C8 -166°; C6-N7-C8-C9 60°; N7-C8-C9-C10 166°; C6-C13-C14-O15 139°; C2 on C3 equatorial; N7 on C6 axial; C14 on C13 equatorial | 12.4

## C=C/C=C/C(=O)OCC(N)=O

1: C1-C2-C3-C4 -180°; C3-C4-C5-O6 -1°; C4-C5-O7-C8 -180°; C5-O7-C8-C9 176°; O7-C8-C9-N10 -3° | 0.0
2: C1-C2-C3-C4 -179°; C3-C4-C5-O6 3°; C4-C5-O7-C8 -179°; C5-O7-C8-C9 -88°; O7-C8-C9-N10 -8° | 1.8
3: C1-C2-C3-C4 -180°; C3-C4-C5-O6 179°; C4-C5-O7-C8 176°; C5-O7-C8-C9 88°; O7-C8-C9-N10 -61°; hydrogen bond N10-H···O6 2.06 Å | 2.1
4: C1-C2-C3-C4 -180°; C3-C4-C5-O6 -174°; C4-C5-O7-C8 -178°; C5-O7-C8-C9 -172°; O7-C8-C9-N10 8° | 4.0
5: C1-C2-C3-C4 -179°; C3-C4-C5-O6 -176°; C4-C5-O7-C8 -179°; C5-O7-C8-C9 -89°; O7-C8-C9-N10 -7° | 4.0

## OCc1ccccc1C(F)(F)F

1: H13-O1-C2-C3 -69°; O1-C2-C3-C4 -86°; C7-C8-C9-F10 -113° | 0.0
2: H13-O1-C2-C3 -179°; O1-C2-C3-C4 14°; C7-C8-C9-F10 9° | 2.3
3: H13-O1-C2-C3 -158°; O1-C2-C3-C4 -118°; C7-C8-C9-F10 -145° | 11.4

## COC(=O)c1cnn(CC(=O)N2[C@H](C)[C@H]3CCN[C@H]32)n1

1: C1-O2-C3-O4 1°; O2-C3-C5-C6 -178°; N7-N8-C9-C10 109°; N8-C9-C10-O11 158°; C9-C10-N12-C13 -177° | 0.0
2: C1-O2-C3-O4 1°; O2-C3-C5-C6 2°; N7-N8-C9-C10 105°; N8-C9-C10-O11 -69°; C9-C10-N12-C13 -177°; hydrogen bond N18-H···N20 2.25 Å | 3.7
3: C1-O2-C3-O4 -1°; O2-C3-C5-C6 -180°; N7-N8-C9-C10 -56°; N8-C9-C10-O11 146°; C9-C10-N12-C13 -169° | 4.9
4: C1-O2-C3-O4 0°; O2-C3-C5-C6 -179°; N7-N8-C9-C10 -72°; N8-C9-C10-O11 -64°; C9-C10-N12-C13 -177°; hydrogen bond N18-H···N7 2.30 Å | 5.0
5: C1-O2-C3-O4 0°; O2-C3-C5-C6 178°; N7-N8-C9-C10 66°; N8-C9-C10-O11 87°; C9-C10-N12-C13 177° | 9.2